# Conformers, computed (gas phase, atoms numbered as in the SMILES, hydrogens last, machine-learned potential, ±0.004 eV)

## C(=N\[C@@H]1CCCc2cc3ncnnc3cc21)/c1cccnc1

| conformer | shape | relative energy (eV) |
| --- | --- | --- |
| 1 | C1-N2-C3-C4 -114°; N2-C1-C17-C18 2° | 0.000 |
| 2 | C1-N2-C3-C4 -125°; N2-C1-C17-C18 2° | 0.002 |
| 3 | C1-N2-C3-C4 -124°; N2-C1-C17-C18 4° | 0.002 |
| 4 | C1-N2-C3-C4 -127°; N2-C1-C17-C18 176° | 0.031 |
| 5 | C1-N2-C3-C4 -117°; N2-C1-C17-C18 0° | 0.047 |

## C(=N/[C@@H]1CCCc2ccccc21)/[C@@]12NNC[C@@H]1CCOCO2

| conformer | shape | relative energy (eV) |
| --- | --- | --- |
| 1 | C1-N2-C3-C4 -111°; N2-C1-C13-N14 61° | 0.000 |
| 2 | C1-N2-C3-C4 -104°; N2-C1-C13-N14 49° | 0.010 |
| 3 | C1-N2-C3-C4 -124°; N2-C1-C13-N14 44° | 0.025 |
| 4 | C1-N2-C3-C4 -103°; N2-C1-C13-N14 63° | 0.162 |

## C(=N/[C@@H]1CCCc2ccccc21)/[C@@]12NNC[C@H]1CCOCO2

| conformer | shape | relative energy (eV) |
| --- | --- | --- |
| 1 | C1-N2-C3-C4 -113°; N2-C1-C13-N14 56° | 0.000 |
| 2 | C1-N2-C3-C4 -108°; N2-C1-C13-N14 51° | 0.015 |

## C(=N\[C@@H]1CCCc2ccccc21)/[C@@]12NNC[C@@H]1CCOCO2

| conformer | shape | relative energy (eV) |
| --- | --- | --- |
| 1 | C1-N2-C3-C4 -120°; N2-C1-C13-N14 -25°; hydrogen bond N14-H···N2 2.17 Å | 0.000 |
| 2 | C1-N2-C3-C4 112°; N2-C1-C13-N14 -17°; hydrogen bond N14-H···N2 2.13 Å | 0.058 |
| 3 | C1-N2-C3-C4 -134°; N2-C1-C13-N14 -40°; hydrogen bond N14-H···N2 2.25 Å | 0.088 |
| 4 | C1-N2-C3-C4 -111°; N2-C1-C13-N14 5°; hydrogen bond N14-H···N2 2.17 Å | 0.136 |
| 5 | C1-N2-C3-C4 92°; N2-C1-C13-N14 -11°; hydrogen bond N14-H···N2 2.13 Å | 0.140 |

## C(=N/[C@@H]1CCCc2ncnnc21)/c1nn[nH]n1

| conformer | shape | relative energy (eV) |
| --- | --- | --- |
| 1 | C1-N2-C3-C4 -153°; N2-C1-C13-N14 7° | 0.000 |
| 2 | C1-N2-C3-C4 -144°; N2-C1-C13-N14 19° | 0.003 |
| 3 | C1-N2-C3-C4 -98°; N2-C1-C13-N14 16° | 0.014 |
| 4 | C1-N2-C3-C4 -142°; N2-C1-C13-N14 -168° | 0.015 |
| 5 | C1-N2-C3-C4 -149°; N2-C1-C13-N14 179° | 0.026 |

## C(=N/[C@@H]1CCNC1)/[C@H]1CC[C@@H]2CCSC[C@H]2C1

| conformer | shape | relative energy (eV) |
| --- | --- | --- |
| 1 | C1-N2-C3-C4 -156°; N2-C1-C8-C9 99°; C1 on C8 equatorial; C12 on C11 equatorial; C15 on C16 equatorial; C10 on C11 equatorial; C17 on C16 equatorial | 0.000 |
| 2 | C1-N2-C3-C4 -140°; N2-C1-C8-C9 112°; C1 on C8 equatorial; C12 on C11 equatorial; C15 on C16 equatorial; C10 on C11 equatorial; C17 on C16 equatorial | 0.006 |
| 3 | C1-N2-C3-C4 -112°; N2-C1-C8-C9 116°; C1 on C8 equatorial; C12 on C11 equatorial; C15 on C16 equatorial; C10 on C11 equatorial; C17 on C16 equatorial | 0.017 |
| 4 | C1-N2-C3-C4 -83°; N2-C1-C8-C9 113°; C1 on C8 equatorial; C12 on C11 equatorial; C15 on C16 equatorial; C10 on C11 equatorial; C17 on C16 equatorial | 0.034 |
| 5 | C1-N2-C3-C4 56°; N2-C1-C8-C9 120°; C1 on C8 equatorial; C12 on C11 equatorial; C15 on C16 equatorial; C10 on C11 equatorial; C17 on C16 equatorial | 0.142 |